## Conformers of CCOC(=S)CP(C)C, computed (gas phase, atoms numbered as in the SMILES, hydrogens last, from a machine-learned potential, ±0.004 eV)

| conformer | shape | ΔE (eV) |
| --- | --- | --- |
| 1 | C1-C2-O3-C4 -180°; C2-O3-C4-S5 -1°; O3-C4-C6-P7 -89°; C4-C6-P7-C8 40° | 0.000 |
| 2 | C1-C2-O3-C4 -87°; C2-O3-C4-S5 1°; O3-C4-C6-P7 -90°; C4-C6-P7-C8 41° | 0.028 |
| 3 | C1-C2-O3-C4 87°; C2-O3-C4-S5 0°; O3-C4-C6-P7 -90°; C4-C6-P7-C8 39° | 0.032 |
| 4 | C1-C2-O3-C4 179°; C2-O3-C4-S5 2°; O3-C4-C6-P7 82°; C4-C6-P7-C8 79° | 0.042 |
| 5 | C1-C2-O3-C4 85°; C2-O3-C4-S5 4°; O3-C4-C6-P7 84°; C4-C6-P7-C8 81° | 0.061 |